Calculated positions (Å) and forces (kcal/mol/Å, ±0.2), distorted molecules. Atoms in the order of the SMILES, hydrogens last

CCCC(=C=O)C(F)F

Energy above the relaxed shape: 22.2 kcal/mol

17
positions, forces
C 0.366 -2.167 -1.364 0.0 -0.7 0.3
C 0.414 -1.278 -0.130 4.2 4.6 -6.4
C -0.154 0.106 -0.412 44.0 34.5 -54.2
C -0.134 1.022 0.788 1.8 -0.4 -8.4
C 0.338 0.639 1.957 1.7 -0.9 0.7
O 0.753 0.302 2.987 -0.5 0.1 -0.4
C -0.650 2.408 0.683 -0.5 2.0 -1.6
F -1.953 2.404 0.281 0.1 -0.3 0.3
F 0.026 3.099 -0.280 -0.3 -0.2 1.6
H 0.943 -1.731 -2.178 -0.1 0.4 0.5
H 0.772 -3.154 -1.154 -0.1 -0.3 0.2
H -0.660 -2.293 -1.711 -0.1 0.1 -0.1
H 1.446 -1.183 0.215 -0.2 -0.3 0.4
H -0.151 -1.743 0.682 -1.3 1.0 0.1
H -1.185 0.017 -0.761 3.9 3.9 -5.6
H 0.582 0.720 -1.458 -52.6 -43.3 72.8
H -0.585 2.974 1.611 0.0 -0.2 -0.1

Bond to hydrogen, length, relaxed length, force on H away from its neighbour:
C1–H10 1.089 1.089 -0.3
C1–H11 1.088 1.088 0.3
C1–H12 1.090 1.090 0.1
C2–H13 1.092 1.092 -0.1
C2–H14 1.093 1.093 0.3
C3–H15 1.092 1.092 -2.2
C3–H16 1.419 1.092 -99.7
C7–H17 1.089 1.089 -0.2

CC(=O)CC/C=C/CC#N

Energy above the relaxed shape: 113.7 kcal/mol

21
positions, forces
C -3.049 0.599 -0.367 -10.6 95.1 -53.9
C -1.986 -0.284 -0.112 104.8 -161.2 -10.5
O -1.533 -1.185 -0.905 -45.8 68.4 13.9
C -1.250 -0.409 1.205 -136.0 197.5 45.8
C 0.052 -0.843 1.314 129.0 -147.2 31.9
C 1.191 -0.205 0.476 -104.7 83.0 182.3
C 1.647 -0.665 -0.578 76.3 -9.3 -126.4
C 2.686 0.144 -1.456 65.6 -114.1 193.5
C 3.022 1.321 -0.856 87.2 257.2 104.5
N 3.373 2.427 -0.323 -61.0 -186.4 -86.6
H -3.780 0.787 0.371 -7.0 0.2 32.8
H -2.546 1.658 -0.597 -24.9 -46.9 11.2
H -3.621 0.344 -1.248 6.2 -6.1 -8.7
H -1.158 0.903 1.399 -6.0 -66.0 -0.4
H -2.016 -0.593 2.058 33.1 -5.3 -30.9
H 0.398 -1.019 2.486 -19.5 21.4 -67.5
H 0.033 -1.957 0.951 3.8 34.6 13.6
H 1.399 0.807 0.989 10.3 -32.9 -33.4
H 1.351 -1.537 -1.116 -9.4 -15.0 6.3
H 3.475 -0.611 -1.508 13.9 14.6 -4.5
H 2.220 0.103 -2.236 -105.3 18.4 -213.0

Bond to hydrogen, length, relaxed length, force on H away from its neighbour:
C1–H11 1.056 1.089 27.8
C1–H12 1.195 1.091 -54.2
C1–H13 1.081 1.085 5.2
C4–H14 1.329 1.093 -65.6
C4–H15 1.161 1.094 -43.7
C5–H16 1.235 1.091 -72.6
C5–H17 1.172 1.089 -37.2
C6–H18 1.154 1.087 -41.9
C7–H19 1.067 1.083 11.7
C8–H20 1.093 1.091 0.2
C8–H21 0.910 1.090 235.8

CC(=O)O/C=C/C=C\C=C/CCO

Energy above the relaxed shape: 12.9 kcal/mol

27
positions, forces
C -3.572 -4.372 1.898 -0.4 0.8 -0.1
C -3.635 -3.057 1.187 -0.6 0.2 -0.5
O -4.629 -2.484 0.837 0.8 -0.3 0.4
O -2.375 -2.576 0.982 -0.8 -0.4 0.3
C -2.265 -1.361 0.347 4.9 -4.6 2.4
C -1.052 -0.859 0.095 69.0 -44.3 23.3
C -0.892 0.418 -0.564 6.1 -1.8 1.0
C 0.281 1.010 -0.880 -0.5 -0.3 0.1
C 1.598 0.463 -0.623 0.8 -0.2 0.1
C 2.759 1.071 -0.931 0.2 -0.4 -0.1
C 2.897 2.429 -1.555 -0.1 0.4 -0.4
C 2.838 3.543 -0.514 0.0 1.0 0.0
O 3.846 3.416 0.475 -0.2 0.1 -0.3
H -3.088 -4.238 2.863 0.2 -0.1 0.3
H -2.973 -5.072 1.322 0.2 -0.2 -0.2
H -4.577 -4.755 2.034 -0.1 -0.1 0.0
H -3.200 -0.885 0.090 0.4 0.8 -0.3
H -0.011 -1.545 0.456 -79.1 50.0 -26.3
H -1.807 0.938 -0.820 -0.7 -0.7 0.2
H 0.233 1.975 -1.367 -0.2 0.1 -0.1
H 1.652 -0.512 -0.155 0.2 1.0 -0.5
H 3.678 0.553 -0.683 -0.4 0.2 0.0
H 3.852 2.494 -2.077 -0.1 -0.1 0.0
H 2.110 2.602 -2.292 0.3 0.0 0.3
H 1.847 3.561 -0.051 0.0 -0.2 0.0
H 3.007 4.509 -0.989 -0.1 -0.6 0.2
H 3.658 2.621 0.978 0.1 -0.1 0.2

Bond to hydrogen, length, relaxed length, force on H away from its neighbour:
C1–H14 1.088 1.088 0.3
C1–H15 1.087 1.087 0.3
C1–H16 1.084 1.084 0.1
C5–H17 1.080 1.080 0.1
C6–H18 1.298 1.082 -97.2
C7–H19 1.083 1.083 0.2
C8–H20 1.082 1.082 0.1
C9–H21 1.083 1.083 -1.1
C10–H22 1.084 1.084 -0.4
C11–H23 1.090 1.090 -0.1
C11–H24 1.092 1.092 -0.4
C12–H25 1.094 1.094 0.0
C12–H26 1.090 1.090 -0.6
O13–H27 0.959 0.959 0.2

O=C[C@H](/C=C/C(=O)O)c1ccccc1

Energy above the relaxed shape: 262.4 kcal/mol

24
positions, forces
O 0.268 -1.360 3.187 -108.7 -38.0 -130.7
C -0.522 -1.638 1.991 167.3 84.2 259.0
C 0.129 -1.309 0.862 -71.0 78.0 -160.8
C 1.408 -0.793 0.622 -25.5 -355.1 315.5
C 1.937 -0.050 -0.060 136.9 393.8 -237.9
C 3.452 0.561 0.148 -173.2 -48.8 -103.1
O 4.055 -0.289 0.607 144.7 -52.1 80.6
O 3.664 1.519 -0.729 114.0 56.0 23.5
C -0.860 -0.310 -0.166 22.6 -97.8 66.0
C -1.559 -0.742 -1.276 29.3 -37.1 -90.3
C -2.377 0.163 -1.933 32.5 32.5 135.6
C -2.767 1.467 -1.228 -117.5 -93.9 -325.7
C -2.168 1.862 -0.257 182.1 -117.9 171.6
C -1.204 0.780 0.437 -56.8 143.4 63.4
H -1.408 -2.065 2.152 -78.3 -38.7 2.5
H 0.074 -2.217 0.405 -0.1 -67.4 -53.9
H 2.286 -1.622 1.221 -51.4 56.1 -25.1
H 1.194 0.691 -0.504 29.7 -13.3 -7.0
H 4.722 1.811 -0.622 -89.3 -25.3 -12.6
H -1.160 -1.733 -1.843 -31.0 53.6 31.9
H -2.771 -0.158 -2.776 -48.7 -18.6 -89.5
H -3.389 2.082 -2.052 20.7 -21.2 61.2
H -2.324 2.589 0.332 -26.1 132.1 83.1
H -0.949 0.987 1.566 -2.2 -4.4 -57.2

Bond to hydrogen, length, relaxed length, force on H away from its neighbour:
C2–H15 0.997 1.106 86.6
C3–H16 1.018 1.098 84.3
C4–H17 1.348 1.083 -79.1
C5–H18 1.139 1.081 -25.3
O8–H19 1.103 0.965 -93.6
C10–H20 1.209 1.082 -69.1
C11–H21 0.984 1.081 102.2
C12–H22 1.202 1.081 -63.5
C13–H23 0.949 1.079 157.1
C14–H24 1.176 1.084 -56.2

C=C(C)CC(=O)NCC1CCC1

Energy above the relaxed shape: 249.5 kcal/mol

29
positions, forces
C -3.219 -0.207 1.071 -27.4 -49.8 -12.0
C -2.115 0.485 1.142 -244.5 59.1 -302.1
C -1.234 0.653 1.975 277.4 -76.1 280.6
C -1.999 1.693 -0.069 -79.1 -17.9 103.8
C -0.930 1.345 -0.878 177.6 118.6 -111.5
O -0.152 2.359 -1.342 -70.4 -80.2 32.9
N -0.454 0.146 -1.138 -51.9 -147.9 -24.8
C 0.500 -0.472 -2.255 217.3 501.3 450.5
C 1.764 -0.675 -1.264 17.1 -29.4 -92.5
C 2.447 0.398 -0.252 -23.9 -101.9 13.6
C 2.680 -0.939 0.689 46.2 -50.7 -127.5
C 1.555 -1.830 -0.340 -2.0 316.1 172.3
H -3.355 -1.087 1.700 -4.5 7.7 6.5
H -3.922 -0.112 0.238 7.2 1.4 9.4
H -1.275 -0.342 2.685 -2.8 53.8 -11.7
H -1.280 1.545 2.569 4.4 9.8 8.2
H -0.173 0.422 1.673 -16.6 24.6 -7.1
H -1.744 2.621 0.567 -15.1 -25.9 -38.5
H -2.944 1.733 -0.688 21.2 5.7 22.9
H -0.980 -0.723 -0.869 -0.4 43.4 12.4
H 0.659 0.484 -2.639 18.4 26.3 -48.6
H 0.235 -1.042 -2.747 -196.8 -405.9 -324.0
H 2.558 -1.005 -1.995 -4.8 7.5 17.5
H 3.353 1.003 -0.516 -32.4 -11.6 3.9
H 1.614 0.771 0.300 -5.0 39.9 -1.7
H 3.629 -1.490 0.424 -11.1 24.4 14.8
H 2.493 -0.986 1.697 -12.2 7.5 51.5
H 0.757 -1.555 0.490 7.5 -15.4 -51.5
H 1.498 -2.725 -0.472 6.7 -234.4 -47.5

Bond to hydrogen, length, relaxed length, force on H away from its neighbour:
C1–H13 1.090 1.081 -1.9
C1–H14 1.094 1.082 -11.7
C3–H15 1.223 1.088 -50.5
C3–H16 1.073 1.091 12.5
C3–H17 1.127 1.092 -18.8
C4–H18 1.154 1.089 -45.4
C4–H19 1.130 1.091 -30.1
N7–H20 1.051 1.005 -32.5
C8–H21 1.042 1.089 44.8
C8–H22 0.798 1.091 554.9
C9–H23 1.129 1.092 -16.9
C10–H24 1.121 1.087 -33.4
C10–H25 1.067 1.089 17.0
C11–H26 1.129 1.089 -24.7
C11–H27 1.026 1.088 52.5
C12–H28 1.184 1.091 -44.7
C12–H29 0.906 1.087 237.9

CN(C)C[C@H](O)Oc1ccccc1

Energy above the relaxed shape: 23.7 kcal/mol

28
positions, forces
C -2.378 -0.981 -1.122 71.6 -36.2 33.0
N -2.074 0.374 -1.568 5.4 -4.4 4.3
C -3.251 0.971 -2.181 -0.6 -1.4 -0.7
C -1.565 1.205 -0.484 0.2 0.2 -0.2
C -0.064 0.995 -0.302 -1.1 -0.5 -1.1
O 0.553 0.895 -1.540 0.1 0.3 0.2
O 0.105 -0.171 0.488 3.2 0.9 2.3
C 1.345 -0.399 1.020 0.5 0.5 0.3
C 2.501 0.271 0.629 -0.3 0.1 -0.2
C 3.707 -0.036 1.257 -0.2 0.1 -0.2
C 3.771 -1.003 2.250 0.4 -0.1 0.0
C 2.610 -1.676 2.621 0.1 -0.3 0.4
C 1.401 -1.376 2.013 -0.6 -0.2 -0.2
H -1.230 -1.573 -0.553 -88.5 44.5 -44.0
H -2.697 -1.575 -1.977 4.6 -1.9 1.6
H -3.182 -0.988 -0.373 5.4 -1.9 3.3
H -3.582 0.346 -3.008 0.0 0.2 0.0
H -4.082 1.070 -1.471 -0.7 0.2 0.4
H -3.005 1.958 -2.570 0.3 -0.3 0.2
H -2.083 1.024 0.464 -0.3 0.0 0.4
H -1.710 2.248 -0.763 0.1 0.2 -0.1
H 0.385 1.835 0.232 0.2 0.2 0.3
H -0.133 0.527 -2.123 0.0 -0.3 0.0
H 2.475 0.993 -0.173 0.1 -0.2 0.3
H 4.604 0.482 0.950 0.0 0.1 0.0
H 4.713 -1.236 2.725 -0.1 0.1 0.0
H 2.644 -2.433 3.393 0.0 0.2 -0.2
H 0.489 -1.883 2.294 0.1 0.2 0.1

Bond to hydrogen, length, relaxed length, force on H away from its neighbour:
C1–H14 1.411 1.085 -108.4
C1–H15 1.089 1.089 -1.6
C1–H16 1.099 1.099 -1.7
C3–H17 1.088 1.088 -0.1
C3–H18 1.097 1.097 0.8
C3–H19 1.089 1.089 -0.3
C4–H20 1.095 1.095 0.5
C4–H21 1.089 1.089 0.2
C5–H22 1.092 1.092 0.4
O6–H23 0.973 0.973 0.1
C9–H24 1.079 1.079 -0.4
C10–H25 1.080 1.080 0.0
C11–H26 1.080 1.080 -0.1
C12–H27 1.082 1.082 -0.3
C13–H28 1.081 1.081 -0.2